# Calculated proton affinities (gas phase, 298.15 K, machine-learned potential, ±2 kJ/mol)

## NC(=O)CCC(F)Cl

ion formed,atom,proton affinity (kJ/mol)
NC(=[OH+])CCC(F)Cl,O,878

## NCC(Cl)CCC(N)=O

ion formed,atom,proton affinity (kJ/mol)
NC(=O)CCC(Cl)C[NH3+],N,977

## NCC(Cl)CCC1CO1

ion formed,atom,proton affinity (kJ/mol)
[NH3+]CC(Cl)CCC1CO1,N,957